Conformers (computed, gas phase, atoms numbered as in the SMILES, hydrogens last, ±0.4 kJ/mol)

**O=Cc1cccc(C(=O)O)n1**

| conformer | shape | relative energy (kJ/mol) |
| --- | --- | --- |
| 1 | O1-C2-C3-C4 0°; C6-C7-C8-O9 0°; C7-C8-O10-H16 0°; hydrogen bond O10-H···N11 2.01 Å | 0.00 |
| 2 | O1-C2-C3-C4 -1°; C6-C7-C8-O9 1°; C7-C8-O10-H16 180° | 10.91 |
| 3 | O1-C2-C3-C4 -180°; C6-C7-C8-O9 0°; C7-C8-O10-H16 0°; hydrogen bond O10-H···N11 1.99 Å | 12.71 |
| 4 | O1-C2-C3-C4 0°; C6-C7-C8-O9 179°; C7-C8-O10-H16 -180° | 16.23 |

**CC(=O)c1ccc(CO)s1**

| conformer | shape | relative energy (kJ/mol) |
| --- | --- | --- |
| 1 | C1-C2-C4-C5 1°; C6-C7-C8-O9 135°; C7-C8-O9-H18 -54° | 0.00 |
| 2 | C1-C2-C4-C5 0°; C6-C7-C8-O9 -72°; C7-C8-O9-H18 -56° | 1.54 |
| 3 | C1-C2-C4-C5 -178°; C6-C7-C8-O9 -126°; C7-C8-O9-H18 54° | 2.20 |
| 4 | C1-C2-C4-C5 0°; C6-C7-C8-O9 -1°; C7-C8-O9-H18 179° | 4.64 |

**COc1nnc(N(N)/C=C/C[C@H]2C[C@H]3CCCCN[C@H]3C2)o1**

| conformer | shape | relative energy (kJ/mol) |
| --- | --- | --- |
| 1 | C1-O2-C3-N4 -1°; N5-C6-N7-N8 5°; C6-N7-N8-H26 -65°; C6-N7-C9-C10 -164°; C9-C10-C11-C12 118° | 0.00 |
| 2 | C1-O2-C3-N4 1°; N5-C6-N7-N8 -4°; C6-N7-N8-H26 64°; C6-N7-C9-C10 166°; C9-C10-C11-C12 -113° | 1.95 |
| 3 | C1-O2-C3-N4 -1°; N5-C6-N7-N8 0°; C6-N7-N8-H26 55°; C6-N7-C9-C10 180°; C9-C10-C11-C12 -113° | 3.64 |
| 4 | C1-O2-C3-N4 0°; N5-C6-N7-N8 153°; C6-N7-N8-H26 -108°; C6-N7-C9-C10 162°; C9-C10-C11-C12 -111° | 7.09 |
| 5 | C1-O2-C3-N4 0°; N5-C6-N7-N8 -3°; C6-N7-N8-H26 59°; C6-N7-C9-C10 172°; C9-C10-C11-C12 -112° | 10.46 |

**COc1nnc(N(N)/C=C/C[C@H]2C[C@H]3CCCCN[C@@H]3C2)o1**

| conformer | shape | relative energy (kJ/mol) |
| --- | --- | --- |
| 1 | C1-O2-C3-N4 -1°; N5-C6-N7-N8 4°; C6-N7-N8-H26 -65°; C6-N7-C9-C10 -166°; C9-C10-C11-C12 117° | 0.00 |
| 2 | C1-O2-C3-N4 0°; N5-C6-N7-N8 5°; C6-N7-N8-H26 50°; C6-N7-C9-C10 -164°; C9-C10-C11-C12 117° | 5.21 |
| 3 | C1-O2-C3-N4 -1°; N5-C6-N7-N8 -180°; C6-N7-N8-H26 -55°; C6-N7-C9-C10 -14°; C9-C10-C11-C12 -114° | 5.75 |
| 4 | C1-O2-C3-N4 0°; N5-C6-N7-N8 149°; C6-N7-N8-H26 137°; C6-N7-C9-C10 159°; C9-C10-C11-C12 9° | 9.27 |
| 5 | C1-O2-C3-N4 1°; N5-C6-N7-N8 176°; C6-N7-N8-H26 -57°; C6-N7-C9-C10 -2°; C9-C10-C11-C12 -118° | 12.91 |

**COc1nnc(N(N)/C=C/C[C@H]2C[C@@H]3CCCCN[C@H]3C2)o1**

| conformer | shape | relative energy (kJ/mol) |
| --- | --- | --- |
| 1 | C1-O2-C3-N4 0°; N5-C6-N7-N8 2°; C6-N7-N8-H26 -62°; C6-N7-C9-C10 -174°; C9-C10-C11-C12 -121° | 0.00 |
| 2 | C1-O2-C3-N4 0°; N5-C6-N7-N8 5°; C6-N7-N8-H26 -66°; C6-N7-C9-C10 -165°; C9-C10-C11-C12 -115° | 0.28 |
| 3 | C1-O2-C3-N4 0°; N5-C6-N7-N8 4°; C6-N7-N8-H26 -65°; C6-N7-C9-C10 -167°; C9-C10-C11-C12 116° | 0.33 |
| 4 | C1-O2-C3-N4 0°; N5-C6-N7-N8 2°; C6-N7-N8-H26 -62°; C6-N7-C9-C10 -175°; C9-C10-C11-C12 -120° | 0.34 |
| 5 | C1-O2-C3-N4 0°; N5-C6-N7-N8 -3°; C6-N7-N8-H26 61°; C6-N7-C9-C10 172°; C9-C10-C11-C12 9° | 2.03 |

**COc1nnc(N(N)/C=C\C[C@H]2C[C@H]3CCCCN[C@H]3C2)o1**

| conformer | shape | relative energy (kJ/mol) |
| --- | --- | --- |
| 1 | C1-O2-C3-N4 1°; N5-C6-N7-N8 3°; C6-N7-N8-H26 -62°; C6-N7-C9-C10 175°; C9-C10-C11-C12 -68° | 0.00 |
| 2 | C1-O2-C3-N4 0°; N5-C6-N7-N8 4°; C6-N7-N8-H26 -70°; C6-N7-C9-C10 175°; C9-C10-C11-C12 99° | 1.84 |
| 3 | C1-O2-C3-N4 -1°; N5-C6-N7-N8 12°; C6-N7-N8-H26 26°; C6-N7-C9-C10 70°; C9-C10-C11-C12 -119° | 7.32 |
| 4 | C1-O2-C3-N4 0°; N5-C6-N7-N8 168°; C6-N7-N8-H26 69°; C6-N7-C9-C10 -174°; C9-C10-C11-C12 -98° | 15.78 |
| 5 | C1-O2-C3-N4 0°; N5-C6-N7-N8 153°; C6-N7-N8-H26 -113°; C6-N7-C9-C10 176°; C9-C10-C11-C12 -102° | 19.25 |